Geometry, calculated (gas phase, Å, at the energy minimum):

OCC[C@@]12CCC[C@@H]1C[C@H](CO)[C@H]2Oc1cc(O)c[nH]1, C15H23NO4

43
OCC[C@@]12CCC[C@@H]1C[C@H](CO)[C@H]2Oc1cc(O)c[nH]1 C15H23NO4
C 3.93 -1.47 -0.14
C -2.70 -1.59 -0.31
C -1.23 1.15 1.66
C 3.91 -0.92 -1.39
C -0.10 0.27 -0.47
H -2.31 0.00 -2.34
C -0.17 1.35 -2.81
O 4.84 -2.41 0.27
H 4.55 -1.07 -2.24
H -2.07 -2.00 -1.10
C 2.85 -0.93 0.62
H -1.56 2.07 1.18
C -0.95 -1.37 1.32
N 2.84 -0.04 -1.42
H -2.95 1.48 -1.64
H 0.08 -0.67 -1.00
C 2.22 -0.04 -0.22
H 2.58 -1.15 1.64
O -0.48 2.13 3.67
H -0.81 1.96 -3.45
H -0.75 -1.27 2.39
C -2.25 -2.13 1.05
H -2.12 -3.21 1.06
C -0.79 1.24 -1.43
C -1.12 0.01 0.64
H -3.00 -1.88 1.80
H 2.54 0.56 -2.18
H -0.11 0.35 -3.26
H 0.28 2.45 4.16
H 4.75 -2.53 1.21
H -0.10 -1.90 0.89
H 1.20 2.61 -2.22
C -2.44 -0.08 -0.17
H 0.50 0.52 2.79
H -3.74 -1.82 -0.55
O 1.16 1.86 -2.82
H -3.26 0.36 0.40
H -2.03 0.87 2.36
H -0.79 2.23 -0.96
C -0.01 1.45 2.51
H 0.70 2.07 1.97
C -2.22 0.69 -1.49
O 1.15 0.77 0.01

Rotational constants (GHz): 0.404, 0.250, 0.217

CCc1cc(OC(C)=O)cc(C(=O)O)n1, C10H11NO4

26
CCc1cc(OC(C)=O)cc(C(=O)O)n1 C10H11NO4
H -0.47 -1.36 -2.42
C -0.04 3.00 1.69
H 1.62 1.67 2.08
C 0.73 1.12 0.23
C -0.13 -0.69 -1.65
C -0.84 -2.81 1.04
H 0.27 3.77 2.39
O -0.12 -2.44 -0.08
C 1.15 2.16 1.23
H -1.29 -4.72 0.22
H -0.79 2.37 2.18
H 1.89 2.81 0.76
C -0.07 1.16 -3.33
H 0.14 -4.68 1.24
H -0.52 3.48 0.84
N 0.54 1.54 -1.03
H -1.47 -4.59 1.99
H 0.67 -0.50 1.64
C 0.12 0.64 -1.93
O -0.44 0.48 -4.24
O 0.22 2.46 -3.46
C 0.51 -0.20 0.61
O -1.35 -2.03 1.78
C -0.87 -4.30 1.13
C 0.07 -1.10 -0.34
H 0.49 2.77 -2.57

Rotational constants (GHz): 0.784, 0.402, 0.280